Bonds broken and formed (computed, isolated molecules, 298.15 K, bond dissociation enthalpies in kcal/mol, from a machine-learned potential, ±0.6 kcal/mol):

CC(=O)Oc1cc([N+](=O)[O-])no1 + hydrogen bromide, Br → bromomethane, CBr + O=COc1cc([N+](=O)[O-])no1; broken C-C in CC(=O)Oc1cc([N+](=O)[O-])no1 98.1, Br-H in hydrogen bromide, Br 87.2; formed C-Br in bromomethane, CBr 70.2, C-H in O=COc1cc([N+](=O)[O-])no1 101.2; ΔH 185.3 - 171.4 = 13.9 kcal/mol

CC(=O)c1cc(-c2ccccc2)no1 + hydrogen, [H][H] → CC(=O)c1ccno1 + benzene, c1ccccc1; broken C-C in CC(=O)c1cc(-c2ccccc2)no1 124.1, H-H in hydrogen, [H][H] 104.1; formed C-H in CC(=O)c1ccno1 117.6, C-H in benzene, c1ccccc1 112.6; ΔH 228.2 - 230.2 = -2.0 kcal/mol

CC(=O)c1cc(-c2ccccc2)on1 + hydrogen, [H][H] → acetaldehyde, CC=O + c1ccc(-c2ccno2)cc1; broken C-C in CC(=O)c1cc(-c2ccccc2)on1 102.1, H-H in hydrogen, [H][H] 104.1; formed C-H in acetaldehyde, CC=O 89.1, C-H in c1ccc(-c2ccno2)cc1 117.0; ΔH 206.2 - 206.1 = 0.1 kcal/mol